Relaxed molecules: calculated positions (Å); atoms in the order of the SMILES, hydrogens last

## O=C(O)CC[C@H](CO)B(O)O

atom x y z
O1 0.588 2.584 -0.216
C2 -0.607 2.431 -0.149
O3 -1.468 3.291 -0.715
C4 -1.310 1.317 0.574
C5 -0.353 0.228 1.027
C6 0.214 -0.623 -0.134
C7 -0.423 -2.003 -0.067
O8 0.042 -2.787 -1.168
B9 1.817 -0.646 -0.186
O10 2.517 -1.780 -0.451
O11 2.539 0.481 0.031
H12 -0.937 3.981 -1.132
H13 -1.826 1.778 1.419
H14 -2.088 0.925 -0.083
H15 0.448 0.686 1.607
H16 -0.889 -0.425 1.720
H17 -0.108 -0.174 -1.082
H18 -1.514 -1.921 -0.101
H19 -0.150 -2.486 0.877
H20 -0.400 -3.637 -1.148
H21 1.922 -2.485 -0.726
H22 1.985 1.266 0.105

## COc1ccc([C@H](CC(F)(F)F)N=O)cc1

atom x y z
C1 1.088 -2.613 3.342
O2 -0.087 -2.535 2.555
C3 -0.187 -1.489 1.697
C4 -1.350 -1.447 0.925
C5 -1.542 -0.420 0.021
C6 -0.581 0.577 -0.144
C7 -0.785 1.691 -1.138
C8 0.245 1.770 -2.254
C9 0.128 0.639 -3.239
F10 -1.118 0.531 -3.727
F11 0.447 -0.546 -2.710
F12 0.943 0.836 -4.282
N13 -0.831 2.959 -0.321
O14 0.096 3.705 -0.513
C15 0.567 0.533 0.637
C16 0.775 -0.492 1.557
H17 1.977 -2.692 2.713
H18 0.986 -3.512 3.938
H19 1.180 -1.747 3.999
H20 -2.083 -2.231 1.052
H21 -2.444 -0.398 -0.576
H22 -1.793 1.615 -1.548
H23 1.258 1.765 -1.860
H24 0.114 2.695 -2.814
H25 1.320 1.306 0.541
H26 1.677 -0.498 2.148

## COc1ccc(CO[SiH2]Br)cc1

atom x y z
C1 0.862 -1.274 3.590
O2 0.383 -0.029 3.117
C3 0.404 0.167 1.774
C4 0.890 -0.753 0.852
C5 0.857 -0.440 -0.508
C6 0.354 0.772 -0.958
C7 0.263 1.076 -2.422
O8 -1.080 0.973 -2.914
Si9 -2.031 -0.326 -2.724
Br10 -1.018 -2.137 -3.512
C11 -0.128 1.687 -0.014
C12 -0.106 1.393 1.335
H13 1.914 -1.415 3.337
H14 0.276 -2.101 3.184
H15 0.750 -1.246 4.669
H16 1.290 -1.704 1.168
H17 1.226 -1.163 -1.223
H18 0.898 0.395 -2.991
H19 0.574 2.098 -2.631
H20 -2.349 -0.622 -1.321
H21 -3.229 -0.081 -3.529
H22 -0.528 2.635 -0.349
H23 -0.472 2.094 2.071